Calculated isomers of C14H11FN4OS3 (isolated molecules, 298.15 K, from a machine-learned potential, ±0.3 kcal/mol):

isomer,ΔH relative to the lowest isomer listed (kcal/mol)
FCSc1nsc(/C=C/COc2ccc3nnncc3c2)c1S,0.0
FCSc1nsc(/C=C\COc2ccc3nnncc3c2)c1S,1.0